Calculated positions (Å), relaxed positions (Å), forces (meV/Å, ±9) and work on the way back, half of force times distance (meV), a distorted molecule. Atoms in the order of the SMILES, hydrogens last

C=CCCC(=C=O)C(F)F

atom x y z x0 y0 z0 Fx Fy Fz work
C1 -2.368 -0.843 -0.268 -2.350 -0.833 -0.257 1783 -321 1701 24
C2 -1.482 -1.025 0.759 -1.472 -0.979 0.735 -217 -39 -3130 36
C3 -0.032 -1.388 0.535 -0.033 -1.336 0.545 -132 2059 712 57
C4 0.903 -0.155 0.933 0.893 -0.163 0.898 67 -1025 -2041 39
C5 0.772 1.003 -0.065 0.777 1.001 -0.058 442 -1409 1120 6
C6 -0.070 1.965 0.152 -0.094 1.972 0.130 -859 1043 -198 16
O7 -0.823 2.833 0.308 -0.849 2.833 0.313 -8 3 178 1
C8 1.582 1.046 -1.266 1.608 1.061 -1.285 1172 1406 -1552 41
F9 2.941 0.998 -0.974 2.934 1.016 -0.967 -672 179 111 4
F10 1.395 -0.025 -2.063 1.391 -0.034 -2.075 -311 -711 -224 5
H11 -3.368 -0.538 -0.091 -3.374 -0.552 -0.066 -655 173 99 2
H12 -2.036 -0.990 -1.272 -2.059 -1.000 -1.286 26 -104 -527 4
H13 -1.791 -0.831 1.736 -1.795 -0.800 1.756 -430 165 1520 19
H14 0.240 -2.185 1.186 0.227 -2.179 1.189 270 -813 412 -4
H15 0.175 -1.644 -0.491 0.144 -1.639 -0.486 -52 -169 -285 0
H16 1.955 -0.496 0.858 1.933 -0.490 0.885 -535 257 340 11
H17 0.685 0.199 1.912 0.684 0.174 1.914 -82 91 850 0
H18 1.410 1.950 -1.920 1.434 1.950 -1.887 194 -787 912 17

Sum of the work: 278 meV. Energy above the relaxed shape: 280 meV